**Bonds broken and formed (computed, isolated molecules, 298.15 K, bond dissociation enthalpies in kcal/mol, machine-learned potential, ±0.6 kcal/mol)**

NC(=O)CNS(=O)(=O)Cc1ccccc1 + O (water) -> NC(=O)CO + NS(=O)(=O)Cc1ccccc1
Broken: C-N in NC(=O)CNS(=O)(=O)Cc1ccccc1 87.4, O-H in O (water) 118.6
Formed: C-O in NC(=O)CO 92.2, N-H in NS(=O)(=O)Cc1ccccc1 106.5
ΔH = 206.0 - 198.7 = 7.3 kcal/mol

NC(=O)CS(=O)(=O)NCBr + O (water) -> NC(=O)CS(=O)(=O)NCO + Br (hydrogen bromide)
Broken: C-Br in NC(=O)CS(=O)(=O)NCBr 65.6, O-H in O (water) 118.6
Formed: C-O in NC(=O)CS(=O)(=O)NCO 96.7, Br-H in Br (hydrogen bromide) 87.2
ΔH = 184.2 - 183.9 = 0.3 kcal/mol

NC(=O)CS(=O)(=O)NCC1CC1 + ClCl (chlorine) -> Cl (hydrogen chloride) + NC(=O)C(Cl)S(=O)(=O)NCC1CC1
Broken: H-C in NC(=O)CS(=O)(=O)NCC1CC1 98.8, Cl-Cl in ClCl (chlorine) 57.8
Formed: H-Cl in Cl (hydrogen chloride) 103.0, C-Cl in NC(=O)C(Cl)S(=O)(=O)NCC1CC1 74.8
ΔH = 156.6 - 177.8 = -21.2 kcal/mol

NC(=O)CS(=O)(=O)NCCO + Cl (hydrogen chloride) -> NC(=O)CS(=O)(=O)NC(Cl)CO + [H][H] (hydrogen)
Broken: C-H in NC(=O)CS(=O)(=O)NCCO 95.1, Cl-H in Cl (hydrogen chloride) 103.0
Formed: C-Cl in NC(=O)CS(=O)(=O)NC(Cl)CO 78.0, H-H in [H][H] (hydrogen) 104.1
ΔH = 198.1 - 182.1 = 16.0 kcal/mol